**Reaction enthalpies from bond strengths (calculated, isolated molecules, 298.15 K, bond dissociation enthalpies in kcal/mol, machine-learned potential, ±0.5 kcal/mol)**

CC(=O)OCC(C)Br + CCl (chloromethane) → COCC(C)Br + CC(=O)Cl (acetyl chloride); broken O-C in CC(=O)OCC(C)Br 99.3, C-Cl in CCl (chloromethane) 83.6; formed O-C in COCC(C)Br 83.6, C-Cl in CC(=O)Cl (acetyl chloride) 84.2; ΔH 182.9 - 167.8 = 15.1 kcal/mol

CC(Br)B(O)O + Cl (hydrogen chloride) → CCl (chloromethane) + OB(O)CBr; broken C-C in CC(Br)B(O)O 82.8, Cl-H in Cl (hydrogen chloride) 103.0; formed C-Cl in CCl (chloromethane) 83.6, C-H in OB(O)CBr 93.9; ΔH 185.8 - 177.5 = 8.3 kcal/mol